# Tautomeric equilibria, calculated (gas phase, 298.15 K, from a machine-learned potential, ±0.5 kcal/mol)

tautomer A         tautomer B         ΔH (A to B) (kcal/mol)  ΔG (A to B) (kcal/mol)  B at equilibrium (%)
CCNC(=O)NCNC(C)=O  CCN=C(O)NCNC(C)=O  17.7                    17.6                    <1
CCNC(=O)NCNC(C)=O  CCNC(O)=NCN=C(C)O  29.5                    30.7                    <1
CCNC(=O)NCNC(C)=O  CCN=C(O)NCN=C(C)O  34.5                    35.0                    <1
CCNC(=O)NCNC(C)=O  C=C(O)NCNC(=O)NCC  29.1                    30.2                    <1